# Computed conformers (gas phase, atoms numbered as in the SMILES, hydrogens last, from a machine-learned potential, ±0.1 kcal/mol)

## N[C@H](Cc1ccccc1)B(O)O

conformer: shape, energy above the lowest (kcal/mol)
- 1: H13-N1-C2-C3 -69°; N1-C2-C3-C4 -58°; C2-C3-C4-C5 94°; N1-C2-B10-O11 -14°; C2-B10-O11-H23 1°; hydrogen bond O11-H···N1 2.14 Å, 0.00
- 2: H13-N1-C2-C3 -70°; N1-C2-C3-C4 -56°; C2-C3-C4-C5 -78°; N1-C2-B10-O11 172°; C2-B10-O11-H23 -1°; hydrogen bond O12-H···N1 2.14 Å, 3.35
- 3: H13-N1-C2-C3 77°; N1-C2-C3-C4 -68°; C2-C3-C4-C5 -91°; N1-C2-B10-O11 14°; C2-B10-O11-H23 177°, 7.20
- 4: H13-N1-C2-C3 72°; N1-C2-C3-C4 179°; C2-C3-C4-C5 102°; N1-C2-B10-O11 63°; C2-B10-O11-H23 -178°, 8.30
- 5: H13-N1-C2-C3 -62°; N1-C2-C3-C4 168°; C2-C3-C4-C5 -75°; N1-C2-B10-O11 -68°; C2-B10-O11-H23 175°, 8.51

## N[C@H](Cc1ccccc1)C[N+](=O)[O-]

- 1: H14-N1-C2-C3 -177°; N1-C2-C3-C4 -57°; C2-C3-C4-C5 87°; N1-C2-C10-N11 -172°; C2-C10-N11-O12 -113°, 0.00
- 2: H14-N1-C2-C3 -66°; N1-C2-C3-C4 61°; C2-C3-C4-C5 -99°; N1-C2-C10-N11 -74°; C2-C10-N11-O12 -96°, 0.10
- 3: H14-N1-C2-C3 -51°; N1-C2-C3-C4 65°; C2-C3-C4-C5 -100°; N1-C2-C10-N11 -176°; C2-C10-N11-O12 -112°, 0.20
- 4: H14-N1-C2-C3 58°; N1-C2-C3-C4 169°; C2-C3-C4-C5 -75°; N1-C2-C10-N11 54°; C2-C10-N11-O12 83°, 0.36
- 5: H14-N1-C2-C3 -179°; N1-C2-C3-C4 177°; C2-C3-C4-C5 -75°; N1-C2-C10-N11 49°; C2-C10-N11-O12 -105°, 1.13

## N[C@H](Cc1cccs1)B(O)O

- 1: H12-N1-C2-C3 -71°; N1-C2-C3-C4 -56°; C2-C3-C4-C5 101°; N1-C2-B9-O10 168°; C2-B9-O10-H20 178°; hydrogen bond O11-H···N1 2.16 Å, 0.00
- 2: H12-N1-C2-C3 48°; N1-C2-C3-C4 -60°; C2-C3-C4-C5 -83°; N1-C2-B9-O10 -16°; C2-B9-O10-H20 2°; hydrogen bond O10-H···N1 2.16 Å, 0.03
- 3: H12-N1-C2-C3 -66°; N1-C2-C3-C4 58°; C2-C3-C4-C5 -110°; N1-C2-B9-O10 164°; C2-B9-O10-H20 178°; hydrogen bond O11-H···N1 2.18 Å, 0.45
- 4: H12-N1-C2-C3 -70°; N1-C2-C3-C4 61°; C2-C3-C4-C5 -97°; N1-C2-B9-O10 -29°; C2-B9-O10-H20 -179°, 6.54
- 5: H12-N1-C2-C3 78°; N1-C2-C3-C4 -72°; C2-C3-C4-C5 -101°; N1-C2-B9-O10 13°; C2-B9-O10-H20 177°, 6.96

## N[C@H](Cc1ccncc1)[N+](=O)[O-]

- 1: H13-N1-C2-C3 59°; N1-C2-C3-C4 -58°; C2-C3-C4-C5 -87°; N1-C2-N10-O11 -172°, 0.00
- 2: H13-N1-C2-C3 61°; N1-C2-C3-C4 -179°; C2-C3-C4-C5 -86°; N1-C2-N10-O11 -127°, 1.18
- 3: H13-N1-C2-C3 65°; N1-C2-C3-C4 72°; C2-C3-C4-C5 90°; N1-C2-N10-O11 -154°, 1.43
- 4: H13-N1-C2-C3 -71°; N1-C2-C3-C4 64°; C2-C3-C4-C5 76°; N1-C2-N10-O11 42°, 4.53

## N[C@H](Cl)CB(O)O

- 1: H8-N1-C2-Cl3 -58°; N1-C2-C4-B5 -58°; C2-C4-B5-O6 -154°; C4-B5-O6-H13 -178°; C4-B5-O7-H14 1°; hydrogen bond O7-H···N1 1.98 Å, 0.00
- 2: H8-N1-C2-Cl3 66°; N1-C2-C4-B5 57°; C2-C4-B5-O6 32°; C4-B5-O6-H13 7°; C4-B5-O7-H14 -177°, 1.95
- 3: H8-N1-C2-Cl3 -57°; N1-C2-C4-B5 66°; C2-C4-B5-O6 131°; C4-B5-O6-H13 -6°; C4-B5-O7-H14 179°; hydrogen bond N1-H···O7 2.16 Å, 2.94
- 4: H8-N1-C2-Cl3 68°; N1-C2-C4-B5 -56°; C2-C4-B5-O6 -62°; C4-B5-O6-H13 0°; C4-B5-O7-H14 -180°, 4.80
- 5: H8-N1-C2-Cl3 -57°; N1-C2-C4-B5 -176°; C2-C4-B5-O6 42°; C4-B5-O6-H13 -179°; C4-B5-O7-H14 -178°, 6.24

## N[C@H](Cl)CC(F)F

- 1: H8-N1-C2-Cl3 62°; N1-C2-C4-C5 -175°; C2-C4-C5-F6 176°, 0.00
- 2: H8-N1-C2-Cl3 58°; N1-C2-C4-C5 -64°; C2-C4-C5-F6 180°, 0.09
- 3: H8-N1-C2-Cl3 68°; N1-C2-C4-C5 70°; C2-C4-C5-F6 -178°, 0.39
- 4: H8-N1-C2-Cl3 68°; N1-C2-C4-C5 -53°; C2-C4-C5-F6 86°, 1.94
- 5: H8-N1-C2-Cl3 65°; N1-C2-C4-C5 -63°; C2-C4-C5-F6 -46°, 2.63